(PbO)2 clusters (from a machine-learned potential, ±0.05 eV), computed

isomer,shape,neighbours per atom,relative energy (eV)
A,flat,2.0,0.0
B,compact,2.5,3.1
C,flat,1.5,3.8

Isomer A (Å):
atom,x,y,z
Pb,2.632,-0.787,0.855
Pb,2.057,2.148,-0.147
O,3.412,1.145,1.102
O,1.276,0.216,-0.392

Neighbours:
O: 2 with 2 Pb
Pb: 2 with 2 O

Isomer B (Å):
O (-0.09, -1.03, 0.30); Pb (1.07, -2.18, -1.32); Pb (0.29, 0.69, -1.18); O (-0.98, -1.21, -0.91)

Neighbours:
O: 2 with 1 O and 2 Pb
Pb: 2 with 2 O

Isomer C (Å):
4
Pb2O2
Pb      0.230      1.748     -0.151
Pb      1.595     -0.129     -2.236
O       2.351      1.885     -0.132
O       2.988      1.003     -1.096

Neighbours:
O: 2 with 1 O and 1 Pb
Pb: 2 with 1 O